**Computed conformers (gas phase, atoms numbered as in the SMILES, hydrogens last, machine-learned potential, ±0.4 kJ/mol)**

Nc1cc(CCC[C@H]2C[C@@H]3CCCCOC[C@H]32)ncn1:

{"conformer": "1", "shape": "H21-N1-C2-C3 20°; C3-C4-C5-C6 -125°; C4-C5-C6-C7 70°; C5-C6-C7-C8 -78°; C6-C7-C8-C9 -178°", "energy_above_the_lowest_kj_per_mol": 0.00}
{"conformer": "2", "shape": "H21-N1-C2-C3 22°; C3-C4-C5-C6 31°; C4-C5-C6-C7 64°; C5-C6-C7-C8 -174°; C6-C7-C8-C9 76°", "energy_above_the_lowest_kj_per_mol": 0.18}
{"conformer": "3", "shape": "H21-N1-C2-C3 -22°; C3-C4-C5-C6 108°; C4-C5-C6-C7 175°; C5-C6-C7-C8 178°; C6-C7-C8-C9 74°", "energy_above_the_lowest_kj_per_mol": 0.31}
{"conformer": "4", "shape": "H21-N1-C2-C3 -166°; C3-C4-C5-C6 -112°; C4-C5-C6-C7 -177°; C5-C6-C7-C8 175°; C6-C7-C8-C9 179°", "energy_above_the_lowest_kj_per_mol": 0.89}
{"conformer": "5", "shape": "H21-N1-C2-C3 22°; C3-C4-C5-C6 -114°; C4-C5-C6-C7 57°; C5-C6-C7-C8 64°; C6-C7-C8-C9 76°", "energy_above_the_lowest_kj_per_mol": 1.90}

CCc1cc(C)nc2cccc(OC(F)(F)F)c12:

{"conformer": "1", "shape": "C1-C2-C3-C4 -102°; C11-C12-O13-C14 -75°; C12-O13-C14-F15 71°", "energy_above_the_lowest_kj_per_mol": 0.00}
{"conformer": "2", "shape": "C1-C2-C3-C4 99°; C11-C12-O13-C14 -34°; C12-O13-C14-F15 -46°", "energy_above_the_lowest_kj_per_mol": 2.53}
{"conformer": "3", "shape": "C1-C2-C3-C4 0°; C11-C12-O13-C14 0°; C12-O13-C14-F15 -61°", "energy_above_the_lowest_kj_per_mol": 6.15}